**Computed tautomeric equilibria (isolated molecules, 298.15 K, from a machine-learned potential, ±1 kcal/mol)**

tautomer A	tautomer B	ΔH (A to B) (kcal/mol)	ΔG (A to B) (kcal/mol)	B at equilibrium (%)
NCC1CNC(C(=O)Nc2cnnc(CSc3ccncc3)c2)C1	NCC1CNC(C(=O)N=c2cn[nH]c(CSc3ccncc3)c2)C1	17.2	16.0	<1
NCC1CNC(C(=O)Nc2cnnc(CSc3ccncc3)c2)C1	NCC1CN=C(C(=O)NC2=CNNC(CSc3ccncc3)=C2)C1	30.3	28.5	<1
NCC1CNC(C(=O)Nc2cnnc(CSc3ccncc3)c2)C1	NCC1CNC(=C(O)Nc2cnnc(CSc3ccncc3)c2)C1	20.4	19.7	<1
NCC1CNC(C(=O)Nc2cnnc(CSc3ccncc3)c2)C1	NCC1CNC(C(O)=Nc2cnnc(CSc3ccncc3)c2)C1	12.9	12.0	<1